Calculated enthalpies of isomers (isolated molecules, 298.15 K):

**C12H18N4O2Si (±0.04 eV)**

| isomer | enthalpy above the lowest of these (eV) |
| --- | --- |
| C[Si](C)(C)c1cc(CCO)cc2nnnc(NO)c12 | 2.564 |
| C=CC[Si](C)(C)c1cc(C(N)=O)c(NC(C)=O)nn1 | 0.000 |

**C13H13F3N6S (±0.014 eV)**

| isomer | enthalpy above the lowest of these (eV) |
| --- | --- |
| NN/C(=N\c1nnc[nH]1)[C@@H]1SCc2ccccc2[C@H]1C(F)(F)F | 0.000 |
| NN/C(=N\c1nnc[nH]1)[C@@H]1SCc2ccccc2[C@@H]1C(F)(F)F | 0.197 |
| NN/C(=N/c1nnc[nH]1)[C@@H]1SCc2ccccc2[C@H]1C(F)(F)F | 0.202 |
| NN/C(=N/c1nnc[nH]1)[C@@H]1SCc2ccccc2[C@@H]1C(F)(F)F | 0.200 |